Calculated bonds broken and formed (gas phase, 298.15 K, bond dissociation enthalpies in kcal/mol, ±0.6 kcal/mol)

CC(C)CC(=O)N(C)Cc1ccccc1 + CCl -> CCC(=O)N(C)Cc1ccccc1 + CC(C)Cl
Broken: C-C in CC(C)CC(=O)N(C)Cc1ccccc1 85.1, C-Cl in CCl 83.6
Formed: C-C in CCC(=O)N(C)Cc1ccccc1 86.9, C-Cl in CC(C)Cl 85.3
ΔH = 168.7 - 172.2 = -3.5 kcal/mol